One bond to hydrogen stretched or pressed, calculated positions (Å) and forces (eV/Å, ±0.009). Atoms in the order of the SMILES, hydrogens last

molecule	bond	relaxed length (Å)	length (Å)	force on H, away from its neighbour (eV/Å)	energy above the relaxed shape (eV)
O=C(O)C/C=N\Cc1cccs1	O3–H13	0.965	0.888	5.115	0.182

O=C(O)C/C=N\Cc1cccs1:

atom	x (Å)	y (Å)	z (Å)	Fx (eV/Å)	Fy (eV/Å)	Fz (eV/Å)
O1	-1.282	-2.121	-0.131	-0.038	0.051	-0.026
C2	-1.821	-1.078	0.129	0.016	0.021	0.157
O3	-2.355	-0.273	-0.806	-0.909	2.002	4.452
C4	-1.994	-0.504	1.512	0.027	-0.015	0.004
C5	-1.443	0.906	1.638	-0.004	0.005	0.011
N6	-0.227	1.265	1.592	-0.027	0.009	-0.005
C7	0.809	0.268	1.346	0.009	0.006	-0.007
C8	1.332	0.414	-0.050	-0.008	-0.032	-0.010
C9	1.507	-0.577	-0.978	-0.004	0.001	0.020
C10	2.051	-0.096	-2.201	0.003	0.025	0.003
C11	2.270	1.251	-2.175	0.010	-0.004	-0.016
S12	1.816	1.941	-0.675	0.006	-0.004	-0.001
H13	-2.183	-0.646	-1.593	0.924	-2.056	-4.593
H14	-3.061	-0.479	1.728	-0.010	0.001	0.001
H15	-1.517	-1.184	2.212	-0.007	0.002	0.003
H16	-2.175	1.696	1.783	0.009	-0.009	-0.006
H17	0.481	-0.766	1.475	0.001	-0.005	-0.002
H18	1.606	0.460	2.065	0.010	0.002	0.009
H19	1.243	-1.606	-0.787	0.002	0.007	-0.004
H20	2.264	-0.719	-3.056	-0.001	0.001	-0.003
H21	2.662	1.876	-2.960	-0.009	-0.006	0.010